## Reaction thermochemistry, calculated (gas phase, 298.15 K, machine-learned potential, ±3 kJ/mol)

reaction	type	heat of reaction (kJ/mol)	Gibbs energy of reaction (kJ/mol)
C#Cc1noc(C)n1 + ClCl (chlorine) -> C#Cc1noc(CCl)n1 + Cl (hydrogen chloride)	chlorination of a saturated carbon	-91.5	-88.1
C#Cc1noc(C)n1 + [H][H] (hydrogen) -> C=Cc1noc(C)n1	hydrogenation of the C#C bond to C=C	-197.2	-159.4
COC(=O)C1CCC1=O + CO (methanol) -> COC(=O)C1CCC1(O)OC	addition of methanol to the carbonyl group	-50.5	6.8
COC(=O)C1CCC1=O + NO (hydroxylamine) -> COC(=O)C1CCC1=NO + O (water)	oxime formation	-31.9	-26.2
COC(=O)C1CCC1=O + ClCl (chlorine) -> COC(=O)C1C(=O)CC1Cl + Cl (hydrogen chloride)	chlorination of a saturated carbon	-120.6	-118.5
COC(=O)C1CCC1=O + [H][H] (hydrogen) -> COC(=O)C1CCC1O	hydrogenation of the C=O bond	-62.6	-24.7
COC(=O)C1CCC1=O + O (water) -> CO (methanol) + O=C(O)C1CCC1=O	hydrolysis of the C(=O)-O bond	22.2	16.8
COC(=O)C1CCC1=O + O (water) -> COC(=O)C1CCC1(O)O	hydration of the carbonyl group	-32.3	19.1
COC(=O)C1CCC1=O + ClCl (chlorine) -> COC(=O)C1(Cl)CCC1=O + Cl (hydrogen chloride)	chlorination of a saturated carbon	-107.1	-103.3
COC(=O)C1CCC1=O + C (methane) -> CC1CCC1=O + COC=O (methyl formate)	exchange of groups with methane	32.6	24.1